Proton affinities, computed (gas phase, 298.15 K, ±1.9 kJ/mol)

**CN(C)CCCF**

ion formed,atom,proton affinity (kJ/mol)
C[NH+](C)CCCF,N,971.5

**CN(C)CCCN**

ion formed,atom,proton affinity (kJ/mol)
C[NH+](C)CCCN,N,1013.0

**CN(C)CCCO**

ion formed,atom,proton affinity (kJ/mol)
C[NH+](C)CCCO,N,987.8

**CN(C)CCN(C)C**

ion formed,atom,proton affinity (kJ/mol)
CN(C)CC[NH+](C)C,N,1001.5

**CN(C)CC[N+](=O)[O-]**

ion formed,atom,proton affinity (kJ/mol)
C[NH+](C)CC[N+](=O)[O-],N,935.1

**COC(=O)CCCF**

ion formed,atom,proton affinity (kJ/mol)
COC(=[OH+])CCCF,O,857.3
C[OH+]C(=O)CCCF,O,780.7

**COC(=O)CCCN**

ion formed,atom,proton affinity (kJ/mol)
COC(=O)CCC[NH3+],N,970.2

**COC(=O)CCON=O**

ion formed,atom,proton affinity (kJ/mol)
COC(=[OH+])CCON=O,O,852.3
C[OH+]C(=O)CCON=O,O,724.6